Geometry and vibrations of NS(=O)(=O)[C@H]1CCCN[C@H]1C(=O)N[C@H]1C[C@H]2CNC[C@]2(C(=O)O)S1, C13H22N4O5S2, computed (gas phase, Å, at the energy minimum)

Harmonic vibrations (cm^-1): 27, 44, 59, 68, 91, 97, 106, 127, 152, 157, 167, 185, 214, 220, 245, 246, 268, 278, 296, 304, 309, 323, 337, 384, 398, 410, 433, 452, 462, 494, 508, 517, 519, 549, 562, 564, 586, 594, 607, 634, 654, 686, 698, 732, 760, 786, 812, 816, 840, 863, 894, 900, 907, 914, 934, 939, 958, 965, 984, 1008, 1032, 1063, 1064, 1082, 1087, 1108, 1122, 1123, 1134, 1146, 1155, 1162, 1172, 1180, 1194, 1201, 1206, 1217, 1234, 1261, 1266, 1277, 1293, 1296, 1299, 1311, 1330, 1342, 1352, 1352, 1365, 1369, 1382, 1387, 1394, 1408, 1410, 1422, 1441, 1488, 1499, 1503, 1506, 1517, 1528, 1537, 1567, 1610, 1716, 1771, 2958, 3004, 3033, 3046, 3048, 3051, 3062, 3072, 3080, 3095, 3097, 3101, 3108, 3109, 3129, 3143, 3421, 3511, 3523, 3583, 3622, 3697
Zero-point energy: 237.9 kcal/mol
Entropy at 298.15 K (vibrations below 60 cm^-1 counted as 60): 642.4 J/(mol K)
Rotational constants (GHz): 0.388, 0.158, 0.134

46
NS(=O)(=O)[C@H]1CCCN[C@H]1C(=O)N[C@H]1C[C@H]2CNC[C@]2(C(=O)O)S1 C13H22N4O5S2
N 2.90 1.02 0.16
S 2.35 0.83 -1.36
O 1.60 -0.40 -1.39
O 3.42 1.02 -2.28
C 1.21 2.18 -1.62
C 0.35 1.92 -2.86
C -0.43 3.19 -3.19
C -1.17 3.71 -1.97
N -0.22 3.94 -0.88
C 0.38 2.68 -0.43
C -0.69 1.82 0.27
O -1.43 2.38 1.06
N -0.79 0.48 0.04
C -1.57 -0.30 0.96
C -1.84 -1.74 0.42
C -1.42 -2.69 1.53
C -1.08 -4.17 1.38
N -0.08 -4.39 2.45
C 0.07 -3.16 3.26
C -0.17 -2.11 2.19
C 1.07 -1.99 1.32
O 2.08 -1.41 1.67
O 0.95 -2.55 0.12
S -0.72 -0.44 2.61
H 3.87 1.30 0.17
H 2.68 0.24 0.77
H 1.89 3.01 -1.84
H -0.35 1.10 -2.65
H 0.98 1.61 -3.69
H 0.27 3.96 -3.53
H -1.13 2.99 -4.00
H -1.66 4.65 -2.20
H -1.96 2.99 -1.69
H -0.72 4.32 -0.09
H 1.07 2.93 0.38
H -0.07 0.02 -0.50
H -2.49 0.24 1.16
H -1.26 -1.90 -0.48
H -2.89 -1.84 0.18
H -2.17 -2.62 2.31
H -1.97 -4.79 1.52
H -0.64 -4.40 0.41
H -0.28 -5.20 3.01
H 1.06 -3.12 3.70
H -0.68 -3.05 4.05
H 1.69 -2.24 -0.43